Calculated positions (Å), a relaxed molecule. Atoms in the order of the SMILES, hydrogens last

**O=S1(=O)CCC=C1O**

atom,x (Å),y (Å),z (Å)
O1,1.845,0.673,1.444
S2,1.118,0.633,0.205
O3,1.719,1.187,-0.972
C4,-0.558,1.211,0.361
C5,-1.403,0.195,-0.420
C6,-0.669,-1.123,-0.398
C7,0.619,-1.039,-0.082
O8,1.542,-2.017,-0.020
H9,-0.601,2.225,-0.025
H10,-0.795,1.196,1.422
H11,-1.557,0.532,-1.445
H12,-2.383,0.099,0.042
H13,-1.156,-2.054,-0.643
H14,2.275,-1.717,0.529